## Calculated vibrations (isolated molecules, harmonic)

### CCO[C@@H](O)[C@@H](F)C[C@@](C)(F)ONc1nc2cncnc2s1, C12H16F2N4O3S

Vibrational wavenumbers, cm⁻¹: 28, 33, 40, 64, 70, 72, 94, 103, 116, 127, 146, 164, 178, 188, 213, 231, 249, 261, 279, 290, 308, 330, 357, 379, 397, 429, 442, 454, 495, 506, 519, 554, 578, 597, 623, 644, 674, 683, 697, 730, 775, 816, 828, 839, 875, 903, 917, 934, 942, 953, 978, 988, 1028, 1067, 1071, 1100, 1116, 1135, 1146, 1150, 1156, 1176, 1190, 1200, 1228, 1234, 1258, 1268, 1270, 1308, 1328, 1337, 1340, 1350, 1396, 1410, 1411, 1431, 1436, 1449, 1458, 1462, 1471, 1484, 1492, 1492, 1499, 1507, 1534, 1577, 1581, 1635, 2991, 3001, 3048, 3058, 3070, 3089, 3105, 3129, 3134, 3144, 3160, 3167, 3186, 3204, 3552, 3876
Zero-point energy: 183.3 kcal/mol
Entropy at 298.15 K (vibrations below 60 cm^-1 counted as 60): 643.2 J/(mol K)
Rotational constants (GHz): 0.386, 0.199, 0.161

### CCO[C@@H](O)[C@@H](F)C[C@](C)(F)ONc1nc2cncnc2s1, C12H16F2N4O3S

Vibrational wavenumbers, cm⁻¹: 15, 19, 29, 45, 53, 62, 88, 94, 118, 131, 152, 173, 184, 203, 219, 232, 251, 266, 289, 309, 313, 334, 358, 373, 415, 428, 440, 452, 508, 513, 525, 540, 598, 612, 631, 638, 688, 708, 718, 730, 777, 815, 824, 838, 875, 888, 907, 926, 936, 943, 984, 990, 1015, 1068, 1087, 1106, 1128, 1135, 1150, 1154, 1166, 1174, 1190, 1206, 1232, 1256, 1267, 1291, 1308, 1321, 1325, 1327, 1338, 1354, 1394, 1408, 1412, 1419, 1428, 1435, 1440, 1462, 1465, 1474, 1493, 1494, 1499, 1510, 1536, 1562, 1577, 1625, 2974, 3012, 3052, 3071, 3079, 3084, 3100, 3134, 3139, 3142, 3158, 3172, 3186, 3203, 3521, 3831
Zero-point energy: 183.3 kcal/mol
Entropy at 298.15 K (vibrations below 60 cm^-1 counted as 60): 646.9 J/(mol K)
Rotational constants (GHz): 0.483, 0.112, 0.098

### CC(C)c1ccc2nc(CO)[nH]c2c1, C11H14N2O

Vibrational wavenumbers, cm⁻¹: 30, 47, 80, 135, 147, 193, 234, 245, 262, 287, 298, 369, 384, 411, 421, 428, 459, 523, 551, 599, 661, 668, 724, 753, 776, 838, 867, 870, 906, 932, 960, 965, 973, 1021, 1044, 1083, 1117, 1137, 1142, 1158, 1197, 1227, 1250, 1264, 1287, 1306, 1328, 1351, 1352, 1401, 1402, 1420, 1434, 1486, 1492, 1497, 1501, 1509, 1513, 1522, 1535, 1595, 1632, 1679, 3008, 3030, 3033, 3035, 3038, 3103, 3108, 3116, 3118, 3177, 3179, 3208, 3675, 3719
Zero-point energy: 147.9 kcal/mol
Entropy at 298.15 K (vibrations below 60 cm^-1 counted as 60): 471.7 J/(mol K)
Rotational constants (GHz): 2.076, 0.325, 0.300

### NC(=O)/C=C\c1cccc(-c2ccccc2)c1, C15H13NO

Vibrational wavenumbers, cm⁻¹: 26, 34, 49, 70, 90, 122, 180, 208, 271, 289, 315, 341, 387, 412, 424, 446, 489, 523, 542, 547, 594, 623, 628, 674, 709, 717, 725, 752, 771, 798, 822, 856, 860, 922, 928, 940, 952, 990, 991, 997, 1006, 1013, 1019, 1046, 1074, 1104, 1108, 1112, 1174, 1179, 1189, 1205, 1232, 1291, 1311, 1325, 1348, 1360, 1362, 1434, 1450, 1487, 1516, 1540, 1618, 1624, 1631, 1649, 1655, 1675, 1754, 3154, 3177, 3177, 3180, 3185, 3188, 3192, 3194, 3199, 3204, 3209, 3590, 3728
Zero-point energy: 151.4 kcal/mol
Entropy at 298.15 K (vibrations below 60 cm^-1 counted as 60): 506.1 J/(mol K)
Rotational constants (GHz): 0.721, 0.325, 0.239

### CCc1ccc(C(C)C)cc1Cl, C11H15Cl

Vibrational wavenumbers, cm⁻¹: 32, 70, 86, 136, 154, 188, 213, 235, 260, 278, 289, 310, 377, 433, 449, 456, 485, 542, 632, 685, 723, 751, 793, 844, 856, 902, 925, 933, 969, 974, 987, 1065, 1081, 1091, 1093, 1141, 1157, 1184, 1234, 1247, 1272, 1286, 1336, 1351, 1360, 1370, 1403, 1412, 1421, 1443, 1492, 1495, 1498, 1505, 1510, 1511, 1514, 1535, 1607, 1655, 3032, 3034, 3037, 3040, 3053, 3095, 3105, 3111, 3116, 3118, 3119, 3126, 3168, 3184, 3191
Zero-point energy: 145.5 kcal/mol
Entropy at 298.15 K (vibrations below 60 cm^-1 counted as 60): 464.4 J/(mol K)
Rotational constants (GHz): 1.396, 0.484, 0.405